Electron affinities of radicals, computed (isolated molecules, 298.15 K, ±0.016 eV)

radical,anion,electron affinity (eV)
[NH]C=S,[NH-]C=S,2.859